# Tautomers (calculated, gas phase, 298.15 K, from a machine-learned potential, ±0.6 kcal/mol)

| tautomer A | tautomer B | ΔH (A to B) (kcal/mol) | ΔG (A to B) (kcal/mol) | B at equilibrium (%) |
| --- | --- | --- | --- | --- |
| CC(NC(=O)c1ccccc1)[N+](=O)[O-] | CC(N=C(O)c1ccccc1)=[N+]([O-])O | 15.3 | 15.6 | <1 |
| CC(NC(=O)c1ccccc1)[N+](=O)[O-] | CC(NC(=O)c1ccccc1)=[N+]([O-])O | 10.7 | 10.5 | <1 |
| CC(NC(=O)c1ccccc1)[N+](=O)[O-] | CC(N=C(O)c1ccccc1)[N+](=O)[O-] | 11.8 | 12.7 | <1 |
| CC(S)NC(=O)c1ccccc1 | CC(S)N=C(O)c1ccccc1 | 12.3 | 12.6 | <1 |